**Calculated proton affinities (gas phase, 298.15 K, ±0.6 kcal/mol)**

O=C(COC(F)(F)F)N=CCc1ccccc1

ion formed: atom; proton affinity (kcal/mol)
O=C(COC(F)(F)F)[NH+]=CCc1ccccc1: N; 216.8
[OH+]=C(COC(F)(F)F)N=CCc1ccccc1: O; 208.5

O=C(COc1ccccc1)N=CF

O=C(COc1ccccc1)[NH+]=CF: N; 200.6
[OH+]=C(COc1ccccc1)N=CF: O; 197.8
O=C(C[OH+]c1ccccc1)N=CF: O; 193.0

O=C(C[SiH3])N=COC(F)(F)F

O=C(C[SiH3])[NH+]=COC(F)(F)F: N; 205.1
[OH+]=C(C[SiH3])N=COC(F)(F)F: O; 200.3